## Bond lengths and angles, calculated (isolated molecules, atoms numbered as in the SMILES, hydrogens last)

### COC/N=C(\CC1CC1)OC

bond	length (Å)
C1-O2	1.415
O2-C3	1.408
C3-N4	1.451
N4=C5	1.271
C5-C6	1.504
C6-C7	1.511
C7-C8	1.500
C8-C9	1.506
C5-O10	1.346
O10-C11	1.426
C9-C7	1.501

angle	value (degrees)
C1-O2-C3	112.3
O2-C3-N4	113.8
C3-N4-C5	118.0
N4-C5-C6	130.1
N4-C5-O10	120.0
C6-C5-O10	109.9
C5-C6-C7	111.6
C6-C7-C8	118.9
C6-C7-C9	119.0
C8-C7-C9	60.2
C7-C8-C9	59.9
C8-C9-C7	59.8
C5-O10-C11	115.9

### COCc1ncccc1C(N)=O

bond	length (Å)
C1-O2	1.418
O2-C3	1.424
C3-C4	1.510
C4:N5	1.341
N5:C6	1.333
C6:C7	1.388
C7:C8	1.384
C8:C9	1.393
C9-C10	1.507
C10-N11	1.350
C10=O12	1.220
C9:C4	1.403

angle	value (degrees)
C1-O2-C3	112.6
O2-C3-C4	112.7
C3-C4-N5	114.1
C3-C4-C9	123.7
N5-C4-C9	122.2
C4-N5-C6	118.6
N5-C6-C7	123.3
C6-C7-C8	118.1
C7-C8-C9	119.7
C8-C9-C10	115.2
C8-C9-C4	118.0
C10-C9-C4	126.7
C9-C10-N11	117.6
C9-C10-O12	119.7

### NNC1(Cc2cncs2)CCCCC1

bond	length (Å)
N1-N2	1.428
N2-C3	1.467
C3-C4	1.547
C4-C5	1.494
C5:C6	1.365
C6:N7	1.373
N7:C8	1.299
C8:S9	1.723
C3-C10	1.530
C10-C11	1.526
C11-C12	1.524
C12-C13	1.524
C13-C14	1.524
C14-C3	1.531
S9:C5	1.724

angle	value (degrees)
N1-N2-C3	112.5
N2-C3-C4	112.9
N2-C3-C10	106.6
N2-C3-C14	109.1
C4-C3-C10	110.6
C4-C3-C14	107.7
C10-C3-C14	110.0
C3-C4-C5	115.2
C4-C5-C6	128.5
C4-C5-S9	123.4
C6-C5-S9	108.1
C5-C6-N7	116.9
C6-N7-C8	110.1
N7-C8-S9	114.9

### C#CCN(SC)C(=O)O

bond	length (Å)
C1#C2	1.205
C2-C3	1.466
C3-N4	1.461
N4-S5	1.691
S5-C6	1.799
N4-C7	1.373
C7=O8	1.209
C7-O9	1.346

angle	value (degrees)
C1-C2-C3	179.8
C2-C3-N4	112.9
C3-N4-S5	119.1
C3-N4-C7	116.8
S5-N4-C7	123.7
N4-S5-C6	102.2
N4-C7-O8	124.2
N4-C7-O9	112.6
O8-C7-O9	123.3

### CC(C)c1ccc(C#N)s1

bond	length (Å)
C1-C2	1.528
C2-C3	1.528
C2-C4	1.501
C4:C5	1.370
C5:C6	1.416
C6:C7	1.371
C7-C8	1.418
C8#N9	1.159
C7:S10	1.722
S10:C4	1.721

angle	value (degrees)
C1-C2-C3	110.9
C1-C2-C4	111.6
C3-C2-C4	111.5
C2-C4-C5	127.8
C2-C4-S10	121.3
C5-C4-S10	111.0
C4-C5-C6	113.4
C5-C6-C7	112.0
C6-C7-C8	127.2
C6-C7-S10	111.7
C8-C7-S10	121.1
C7-C8-N9	179.8
C7-S10-C4	91.9

### CP(C)[C@@]1(Cc2ncccc2Br)CCCNCC1

bond	length (Å)
C1-P2	1.839
P2-C3	1.840
P2-C4	1.877
C4-C5	1.551
C5-C6	1.502
C6:N7	1.342
N7:C8	1.331
C8:C9	1.388
C9:C10	1.386
C10:C11	1.387
C11-Br12	1.895
C4-C13	1.544
C13-C14	1.534
C14-C15	1.523
C15-N16	1.454
N16-C17	1.462
C17-C18	1.527
C18-C4	1.542
C11:C6	1.400

angle	value (degrees)
C1-P2-C3	98.5
C1-P2-C4	102.6
C3-P2-C4	102.9
P2-C4-C5	111.1
P2-C4-C13	105.4
P2-C4-C18	106.4
C5-C4-C13	112.0
C5-C4-C18	109.0
C13-C4-C18	112.7
C4-C5-C6	114.8
C5-C6-N7	116.3
C5-C6-C11	123.9
N7-C6-C11	119.8
C6-N7-C8	119.6